Tautomers, calculated (gas phase, 298.15 K, ±0.3 kcal/mol):

tautomer A	tautomer B	ΔH (A to B) (kcal/mol)	ΔG (A to B) (kcal/mol)
CS(=O)(=O)CCN=O	CS(=O)(=O)CC=NO	-15.5	-15.0
CSC(C)N=O	CSC(C)=NO	-17.9	-17.9
CSCCN=O	CSCC=NO	-16.9	-16.7
C[Si](C)(C)CCN=O	C[Si](C)(C)CC=NO	-17.5	-16.8
N#CC(CCl)N=O	N#CC(CCl)=NO	-17.2	-16.7
N#CCC(CBr)N=O	N#CCC(CBr)=NO	-15.8	-15.9
N#CCCC(C#N)N=O	N#CCCC(C#N)=NO	-17.3	-17.4
N#CCCC(CN)N=O	N#CCCC(CN)=NO	-17.5	-17.4
N#CCCCN=O	N#CCCC=NO	-16.0	-15.9
N#CCCN=O	N#CCC=NO	-14.6	-14.5
NC(=O)CCN=O	NC(O)=CC=NO	-3.4	-2.7
NC(=O)CCN=O	NC(O)=CCN=O	21.0	21.7
NC(=O)CCN=O	NC(=O)CC=NO	-15.0	-14.5
NCC(CC(F)F)N=O	NCC(CC(F)F)=NO	-17.9	-17.7